## Calculated reaction energies (isolated molecules, 298.15 K, from a machine-learned potential, ±3 kJ/mol)

reaction	heat of reaction (kJ/mol)
Cc1ccc([SiH2]OC[N+](=O)[O-])cc1 + chlorine (ClCl) = Cc1ccc([SiH2]OC[N+](=O)[O-])c(Cl)c1 + hydrogen chloride (Cl)	-128.5
Cc1ccc([SiH2]OC[N+](=O)[O-])cc1 + chlorine (ClCl) = Cc1ccc([SiH2]OC(Cl)[N+](=O)[O-])cc1 + hydrogen chloride (Cl)	-110.1
Cc1ccc([SiH2]OC[N+](=O)[O-])cc1 + 3 hydrogen ([H][H]) = Cc1ccc([SiH2]OCN)cc1 + 2 water (O)	-446.2
Cc1ccc([SiH2]OC[N+](=O)[O-])cc1 + chlorine (ClCl) = O=[N+]([O-])CO[SiH2]c1ccc(CCl)cc1 + hydrogen chloride (Cl)	-111.2